Geometry and vibrations, calculated (gas phase, Å, at the energy minimum):

**N[C@@](S)(Br)/C(=N/O)c1nc(Br)nnc1F, C5H4Br2FN5OS**

19
C5H4Br2FN5OS
N 1.188 -1.039 0.099
C -1.007 0.450 -1.432
N -0.400 1.996 0.290
O 0.277 2.161 1.488
N -0.027 0.079 -2.350
H 0.137 3.090 1.686
C 1.717 -2.008 0.853
S -2.136 1.679 -2.103
N 1.411 -2.313 2.099
F -1.110 0.001 2.575
C -0.127 -0.647 1.992
C -0.390 0.779 -0.095
H 0.648 -0.582 -1.985
Br -2.325 -1.068 -0.957
C 0.247 -0.317 0.677
Br 3.048 -3.053 0.053
H -1.176 2.588 -2.327
N 0.436 -1.599 2.680
H -0.409 -0.197 -3.243

Vibrational wavenumbers, cm⁻¹: 27, 50, 59, 88, 108, 153, 174, 183, 211, 232, 266, 278, 286, 299, 319, 350, 383, 401, 454, 471, 508, 515, 537, 606, 634, 652, 715, 746, 764, 785, 831, 914, 959, 1018, 1076, 1117, 1208, 1232, 1254, 1314, 1361, 1410, 1439, 1559, 1578, 1647, 1688, 2684, 3497, 3625, 3832
Zero-point energy: 66.5 kcal/mol
Entropy at 298.15 K (vibrations below 60 cm^-1 counted as 60): 528.4 J/(mol K)
Rotational constants (GHz): 0.489, 0.200, 0.181

**N[C@@](S)(Br)/C(=N\O)c1nc(Br)nnc1F, C5H4Br2FN5OS**

19
C5H4Br2FN5OS
Br -2.133 -0.339 1.197
N 0.413 0.073 -1.933
N 2.465 -1.813 2.013
N -2.264 0.985 -1.301
F 1.093 -2.548 -1.070
H -2.649 0.092 -1.586
C -1.315 0.804 -0.244
N 1.088 0.017 1.368
C 0.804 -0.599 0.235
N 2.171 -2.449 0.872
C 1.377 -1.866 0.018
C 1.909 -0.631 2.196
O -0.188 0.761 -2.932
H -3.028 1.574 -0.993
H -0.047 2.009 1.291
Br 2.319 0.233 3.807
S -0.926 2.454 0.382
H -1.012 1.160 -2.579
C -0.077 0.082 -0.740

Vibrational wavenumbers, cm⁻¹: 25, 50, 59, 84, 89, 155, 179, 191, 226, 251, 288, 303, 309, 324, 360, 382, 395, 407, 429, 477, 510, 530, 622, 651, 665, 702, 735, 809, 830, 837, 888, 916, 980, 1039, 1079, 1117, 1204, 1208, 1267, 1310, 1364, 1448, 1545, 1558, 1580, 1603, 1662, 2678, 3409, 3494, 3580
Zero-point energy: 66.9 kcal/mol
Entropy at 298.15 K (vibrations below 60 cm^-1 counted as 60): 522.0 J/(mol K)
Rotational constants (GHz): 0.440, 0.226, 0.193